# Geometry, computed (isolated molecules, Å, at the energy minimum)

38
C14H18N2O3S
H 0.34 -1.07 0.64
H 0.06 1.12 -3.16
H -3.46 -0.64 1.04
O -0.65 -1.86 -2.63
N 0.45 3.40 4.03
C 0.59 0.20 -2.90
H 3.24 0.15 -4.20
O -2.07 -0.46 3.48
O -1.12 -0.11 -1.30
C -2.43 -0.52 0.74
C -1.69 -1.81 0.45
C -1.74 0.64 1.38
H -2.28 -2.71 0.54
H 2.97 -1.59 -4.18
H -0.14 2.90 2.06
C -0.18 2.62 3.10
H 0.69 3.33 6.11
H -2.30 1.57 1.21
H -0.12 -2.27 1.84
H -0.75 0.81 0.95
H 0.21 -2.76 0.17
C -1.59 0.47 2.88
H 0.76 -1.31 -4.23
H -2.89 -1.22 -1.34
C 2.64 -0.65 -3.75
H 1.39 0.49 -0.87
S -0.63 1.44 5.30
C -0.82 1.51 3.59
C -0.23 -1.98 0.79
C -0.44 -0.73 -2.29
C -2.11 -0.90 -0.67
H 2.15 1.47 -2.12
C 0.29 2.89 5.22
C 2.74 -0.60 -2.23
H 2.43 -1.55 -1.80
N 1.22 -0.42 -4.06
C 1.73 0.49 -1.90
H 3.75 -0.37 -1.88
SMILES: C[C@H]1[C@@H](CC(=O)c2cncs2)[C@H]1OC(=O)[C@H]1CCCN1